Computed reaction enthalpies from bond strengths (isolated molecules, 298.15 K, bond dissociation enthalpies in kJ/mol, machine-learned potential, ±1.9 kJ/mol):

O=[N+]([O-])COCF + F -> FCF + O=[N+]([O-])CO
Broken: C-O in O=[N+]([O-])COCF 394, F-H in F 570
Formed: C-F in FCF 501, O-H in O=[N+]([O-])CO 453
ΔH = 964 - 954 = 10 kJ/mol